Bond strengths of COCC(=O)N(C)CC(=O)OC (calculated, gas phase, 298.15 K, from a machine-learned potential, ±0.5 kcal/mol):

bond: radicals formed, bond dissociation enthalpy (kcal/mol)
C-O: COCC(=O)N(C)C[C]=O + C[O], 100.8
C-H: [CH2]OC(=O)CN(C)C(=O)COC + [H], 99.7
C-H: [CH2]OCC(=O)N(C)CC(=O)OC + [H], 97.5
C-H: [CH2]N(CC(=O)OC)C(=O)COC + [H], 94.5
C-N: COC[C]=O + C[N]CC(=O)OC, 93.7
C-H: CO[CH]C(=O)N(C)CC(=O)OC + [H], 91.1
C-N: COCC(=O)[N]CC(=O)OC + [CH3], 90.7
C-O: COCC(=O)N(C)CC([O])=O + [CH3], 89.2
C-H: COCC(=O)N(C)[CH]C(=O)OC + [H], 88.0
C-N: C[N]C(=O)COC + [CH2]C(=O)OC, 86.6
C-C: [CH2]N(C)C(=O)COC + CO[C]=O, 86.5
C-O: [CH3] + COC(=O)CN(C)C(=O)C[O], 84.6
C-C: [CH2]OC + COC(=O)CN(C)[C]=O, 82.3
C-O: C[O] + [CH2]C(=O)N(C)CC(=O)OC, 81.3